# Tautomers, computed (gas phase, 298.15 K, machine-learned potential, ±3 kJ/mol)

tautomer A	tautomer B	ΔH (A to B) (kJ/mol)	ΔG (A to B) (kJ/mol)	B at equilibrium (%)
OC(=NC1CCCSC1)c1nnc[nH]1	O=C(NC1CCCSC1)c1nnc[nH]1	-62.5	-63.2	>99
OC(NC1CCCSC1)=C1N=CN=N1	O=C(NC1CCCSC1)c1nnc[nH]1	-78.5	-79.8	>99
OC(=NC1CCCSC1)c1ncn[nH]1	O=C(NC1CCCSC1)c1nnc[nH]1	-36.6	-36.6	>99
O=C(NC1CCCSC1)c1ncn[nH]1	O=C(NC1CCCSC1)c1nnc[nH]1	15.4	16.2	<1
OC(=NC1CCN1)c1ccccc1	O=C(NC1CCN1)c1ccccc1	-32.0	-35.4	>99